## Enthalpies of isomers, computed (gas phase, 298.15 K, ±2 kJ/mol)

### C9H16O3

isomer	ΔH relative to the lowest isomer listed (kJ/mol)
CC(C)(C)CC(=O)CCC(=O)O	0.0
CCCC(=O)OC(=O)CC(C)C	20.2
COC(=O)CC(=O)CC(C)(C)C	58.9
C=CCCC(=O)O[C@H](C)CCO	117.4
C=C(C)CC(=O)O[C@H](C)COC	152.4
C=CCC(=O)O[C@H](C)CCOC	161.7

### C5H7NO4

isomer	ΔH relative to the lowest isomer listed (kJ/mol)
N[C@H]1C[C@@H](C(=O)O)C(=O)O1	0.0
O=C(O)/C=N/CCC(=O)O	52.6
C=NOC(=O)CCC(=O)O	194.6
O=C[C@H](N[C@H]1CO1)C(=O)O	221.2